# Reaction thermochemistry (calculated, gas phase, 298.15 K, from a machine-learned potential, ±3 kJ/mol)

reaction: type, heat of reaction (kJ/mol)
CC(=O)Nc1cccc2ccc(F)cc12 + O[N+](=O)[O-] ⇌ CC(=O)Nc1c([N+](=O)[O-])ccc2ccc(F)cc12 + O: nitration of the aromatic ring with nitric acid, -118.5
CC(=O)Nc1cccc2ccc(F)cc12 + C ⇌ CC + O=CNc1cccc2ccc(F)cc12: exchange of groups with methane, 36.3
CC(=O)NC1COC(C(N)=O)C1 + O ⇌ CC(=O)O + NC(=O)C1CC(N)CO1: hydrolysis of the C(=O)-N bond, 28.0
CC(=O)NC1COC(C(N)=O)C1 + ClCl ⇌ NC(=O)C1CC(NC(=O)CCl)CO1 + Cl: chlorination of a saturated carbon, -110.6